# Enthalpies of isomers (computed, isolated molecules, 298.15 K)

## C18H30N2O2S2 (±1.4 kJ/mol)

isomer: ΔH relative to the lowest isomer listed (kJ/mol)
- CC[C@H]1CCCCC[C@@]1(SCc1c[nH]cn1)S(=O)(=O)C1CCCC1: 6.0
- CC[C@H]1CCCCC[C@]1(SCc1c[nH]cn1)S(=O)(=O)C1CCCC1: 0.0

## C13H16O (±1 kJ/mol)

- C=CCCO/C=C\Cc1ccccc1: 3.6
- C=CCCO/C=C/Cc1ccccc1: 0.0

## C10H20N2O2S (±1 kJ/mol)

- CC(=O)N[C@@H]1CC[C@H](SCCNO)CC1: 6.2
- CC(=O)N[C@@H]1CC[C@@H](SCCNO)CC1: 0.0

## C9H16O2 (±0.9 kJ/mol)

- C=C[C@H](COC)O/C=C/CC: 1.8
- C=C[C@H](COC)O/C=C\CC: 0.0

## C12H12F3N5O3S (±4 kJ/mol)

- O=C(O[C@H]1CCC[C@H]1NCc1nncs1)c1nnc(C(F)(F)F)o1: 108.4
- CC(=O)N(C)c1[nH]c(S)c(CC(=O)c2cn[nH]n2)c1OC(F)(F)F: 0.0

## C15H19BrN6O (±1.4 kJ/mol)

- COc1nc(C)c(/N=C\c2cc(N)c(NN)cc2N)c(C)c1Br: 27.5
- COc1nc(C)c(/N=C/c2cc(N)c(NN)cc2N)c(C)c1Br: 0.0

## C4H7BrClNO (±1.5 kJ/mol)

- CO[C@H]1[C@H](Br)[C@@]1(N)Cl: 218.1
- CN(CBr)C(=O)CCl: 57.3
- CN(CCl)C(=O)CBr: 55.9
- O=CN(CBr)CCCl: 53.5
- CC(=O)NC[C@H](Cl)Br: 21.0
- CC(=O)N[C@H](Br)CCl: 12.1
- NC(=O)CC[C@H](Cl)Br: 3.0
- NC(=O)[C@H](Br)CCCl: 0.0

## C12H21NO2 (±1 kJ/mol)

- CC(=O)N[C@H]1CCC(=O)[C@H](C(C)(C)C)C1: 3.3
- CC(=O)N[C@H]1CCC(=O)[C@@H](C(C)(C)C)C1: 0.0